Relaxed molecules, calculated positions (Å). Atoms in the order of the SMILES, hydrogens last

| atom | x (Å) | y (Å) | z (Å) |
| --- | --- | --- | --- |
| O1 | 0.369 | 2.046 | 0.113 |
| C2 | 0.746 | 1.154 | -0.919 |
| C3 | 0.318 | -0.291 | -0.632 |
| C4 | -1.196 | -0.412 | -0.445 |
| C5 | -1.961 | 0.023 | -1.660 |
| C6 | -2.537 | 1.363 | -1.756 |
| O7 | -3.360 | 0.228 | -1.468 |
| C8 | 1.055 | -0.807 | 0.572 |
| C9 | 0.707 | -0.722 | 1.894 |
| C10 | 1.700 | -1.247 | 2.768 |
| C11 | 2.788 | -1.721 | 2.096 |
| S12 | 2.607 | -1.533 | 0.403 |
| H13 | 0.806 | 1.755 | 0.919 |
| H14 | 0.256 | 1.515 | -1.821 |
| H15 | 1.827 | 1.182 | -1.083 |
| H16 | 0.614 | -0.886 | -1.502 |
| H17 | -1.518 | 0.202 | 0.396 |
| H18 | -1.447 | -1.448 | -0.212 |
| H19 | -1.721 | -0.491 | -2.587 |
| H20 | -2.705 | 1.811 | -2.726 |
| H21 | -2.392 | 2.046 | -0.929 |
| H22 | -0.234 | -0.314 | 2.231 |
| H23 | 1.606 | -1.276 | 3.843 |
| H24 | 3.675 | -2.178 | 2.501 |

Bonds of each atom but hydrogen, with their lengths:
O1: C2 1.415, H13 0.962
C2: O1 1.415, C3 1.534, H14 1.088, H15 1.094
C3: C2 1.534, C4 1.530, C8 1.503, H16 1.095
C4: C3 1.530, C5 1.500, H17 1.090, H18 1.091
C5: C4 1.500, C6 1.462, O7 1.427, H19 1.087
C6: C5 1.462, O7 1.431, H20 1.082, H21 1.082
O7: C5 1.427, C6 1.431
C8: C3 1.503, C9 1.370, S12 1.722
C9: C8 1.370, C10 1.423, H22 1.080
C10: C9 1.423, C11 1.364, H23 1.079
C11: C10 1.364, S12 1.713, H24 1.077
S12: C8 1.722, C11 1.713

Aromatic bonds: C8:C9, C8:S12, C9:C10, C10:C11, C11:S12

C3 [C@H]: H16, C4, C8 anticlockwise seen from C2

SMILES: OC[C@H](C[C@@H]1CO1)c1cccs1

| atom | x (Å) | y (Å) | z (Å) |
| --- | --- | --- | --- |
| C1 | -1.005 | -1.351 | -0.301 |
| C2 | 0.110 | -1.283 | 0.425 |
| C3 | 1.196 | -0.310 | 0.308 |
| C4 | 1.029 | 0.990 | 0.033 |
| C5 | -0.279 | 1.700 | -0.146 |
| N6 | -0.707 | 1.658 | -1.553 |
| N7 | 0.318 | -2.324 | 1.460 |
| O8 | 1.349 | -2.253 | 2.113 |
| O9 | -0.538 | -3.181 | 1.605 |
| H10 | -1.166 | -0.627 | -1.088 |
| H11 | -1.726 | -2.130 | -0.109 |
| H12 | 2.194 | -0.691 | 0.465 |
| H13 | 1.924 | 1.592 | -0.063 |
| H14 | -0.172 | 2.720 | 0.233 |
| H15 | -1.048 | 1.207 | 0.450 |
| H16 | -1.507 | 2.264 | -1.685 |
| H17 | 0.028 | 2.018 | -2.147 |

Bonds of each atom but hydrogen, with their lengths:
C1: C2 1.332, H10 1.081, H11 1.079
C2: C1 1.332, C3 1.463, N7 1.483
C3: C2 1.463, C4 1.339, H12 1.080
C4: C3 1.339, C5 1.499, H13 1.083
C5: C4 1.499, N6 1.471, H14 1.093, H15 1.091
N6: C5 1.471, H16 1.012, H17 1.011
N7: C2 1.483, O8 1.222, O9 1.220
O8: N7 1.222
O9: N7 1.220

Double bonds: C1=C2, C3=C4, N7=O8

C3=C4 Z: C2 and C5 on the same side

SMILES: C=C(/C=C\CN)[N+](=O)[O-]

| atom | x (Å) | y (Å) | z (Å) |
| --- | --- | --- | --- |
| S1 | -1.832 | 2.054 | 1.528 |
| C2 | -0.573 | 0.815 | 1.096 |
| C3 | -1.308 | -0.515 | 0.778 |
| C4 | -0.893 | -0.876 | -0.660 |
| C5 | 0.409 | -1.678 | -0.687 |
| C6 | 1.504 | -0.991 | 0.130 |
| C7 | 1.589 | 0.506 | -0.173 |
| C8 | 0.203 | 1.160 | -0.190 |
| C9 | -0.651 | 0.505 | -1.274 |
| H10 | -0.996 | 3.067 | 1.784 |
| H11 | 0.095 | 0.710 | 1.949 |
| H12 | -2.389 | -0.370 | 0.828 |
| H13 | -1.055 | -1.295 | 1.495 |
| H14 | -1.680 | -1.430 | -1.172 |
| H15 | 0.733 | -1.782 | -1.727 |
| H16 | 0.241 | -2.686 | -0.303 |
| H17 | 2.468 | -1.468 | -0.051 |
| H18 | 1.291 | -1.127 | 1.193 |
| H19 | 2.054 | 0.661 | -1.151 |
| H20 | 2.228 | 0.997 | 0.565 |
| H21 | 0.300 | 2.238 | -0.320 |
| H22 | -0.147 | 0.459 | -2.240 |
| H23 | -1.591 | 1.045 | -1.397 |

Bonds of each atom but hydrogen, with their lengths:
S1: C2 1.818, H10 1.338
C2: S1 1.818, C3 1.552, C8 1.541, H11 1.089
C3: C2 1.552, C4 1.540, H12 1.092, H13 1.089
C4: C3 1.540, C5 1.529, C9 1.531, H14 1.090
C5: C4 1.529, C6 1.529, H15 1.094, H16 1.092
C6: C5 1.529, C7 1.530, H17 1.091, H18 1.093
C7: C6 1.530, C8 1.533, H19 1.094, H20 1.093
C8: C2 1.541, C7 1.533, C9 1.528, H21 1.090
C9: C4 1.531, C8 1.528, H22 1.091, H23 1.091

SMILES: S[C@H]1C[C@@H]2CCC[C@H]1C2

| atom | x (Å) | y (Å) | z (Å) |
| --- | --- | --- | --- |
| C1 | -0.139 | -1.121 | 2.103 |
| C2 | -0.418 | -0.406 | 0.801 |
| C3 | -0.764 | -1.343 | -0.340 |
| B4 | -1.196 | -0.712 | -1.735 |
| O5 | -1.331 | -1.516 | -2.833 |
| O6 | -1.499 | 0.589 | -1.941 |
| O7 | 0.817 | 0.298 | 0.465 |
| C8 | 0.736 | 1.575 | 0.147 |
| O9 | -0.282 | 2.221 | 0.030 |
| C10 | 2.078 | 2.219 | -0.106 |
| F11 | 3.132 | 1.392 | 0.175 |
| H12 | 0.678 | -1.829 | 1.975 |
| H13 | 0.131 | -0.414 | 2.885 |
| H14 | -1.027 | -1.666 | 2.418 |
| H15 | -1.195 | 0.345 | 0.939 |
| H16 | -1.600 | -1.965 | -0.003 |
| H17 | 0.073 | -2.033 | -0.482 |
| H18 | -1.109 | -2.430 | -2.661 |
| H19 | -1.346 | 1.177 | -1.193 |
| H20 | 2.143 | 3.113 | 0.513 |
| H21 | 2.116 | 2.508 | -1.156 |

Bonds of each atom but hydrogen, with their lengths:
C1: C2 1.511, H12 1.089, H13 1.088, H14 1.088
C2: C1 1.511, C3 1.516, O7 1.461, H15 1.089
C3: C2 1.516, B4 1.591, H16 1.095, H17 1.094
B4: C3 1.591, O5 1.368, O6 1.352
O5: B4 1.368, H18 0.956
O6: B4 1.352, H19 0.964
O7: C2 1.461, C8 1.318
C8: O7 1.318, O9 1.211, C10 1.510
O9: C8 1.211
C10: C8 1.510, F11 1.369, H20 1.089, H21 1.090
F11: C10 1.369

Double bond: C8=O9

C2 [C@H]: H15, C3, O7 anticlockwise seen from C1

SMILES: C[C@H](CB(O)O)OC(=O)CF

| atom | x (Å) | y (Å) | z (Å) |
| --- | --- | --- | --- |
| N1 | 4.541 | 4.740 | 0.762 |
| C2 | 3.653 | 4.013 | 0.605 |
| C3 | 2.555 | 3.114 | 0.410 |
| C4 | 2.793 | 1.781 | 0.065 |
| C5 | 1.730 | 0.913 | -0.121 |
| C6 | 0.418 | 1.365 | 0.037 |
| N7 | -0.655 | 0.497 | -0.219 |
| C8 | -1.723 | 0.393 | 0.759 |
| C9 | -0.757 | -0.731 | 0.557 |
| C10 | -1.151 | -1.972 | -0.152 |
| C11 | -1.025 | -3.208 | 0.473 |
| C12 | -1.442 | -4.350 | -0.201 |
| N13 | -1.959 | -4.337 | -1.432 |
| C14 | -2.068 | -3.145 | -2.024 |
| C15 | -1.684 | -1.947 | -1.437 |
| C16 | 0.182 | 2.697 | 0.378 |
| C17 | 1.244 | 3.568 | 0.565 |
| H18 | 3.809 | 1.435 | -0.055 |
| H19 | 1.907 | -0.117 | -0.397 |
| H20 | -1.625 | 0.970 | 1.670 |
| H21 | -2.719 | 0.303 | 0.349 |
| H22 | -0.024 | -0.857 | 1.346 |
| H23 | -0.612 | -3.288 | 1.470 |
| H24 | -1.354 | -5.321 | 0.269 |
| H25 | -2.482 | -3.151 | -3.024 |
| H26 | -1.781 | -1.011 | -1.970 |
| H27 | -0.835 | 3.047 | 0.490 |
| H28 | 1.064 | 4.600 | 0.831 |

Bonds of each atom but hydrogen, with their lengths:
N1: C2 1.158
C2: N1 1.158, C3 1.432
C3: C2 1.432, C4 1.397, C17 1.396
C4: C3 1.397, C5 1.385, H18 1.080
C5: C4 1.385, C6 1.397, H19 1.081
C6: C5 1.397, N7 1.404, C16 1.395
N7: C6 1.404, C8 1.452, C9 1.456
C8: N7 1.452, C9 1.496, H20 1.083, H21 1.081
C9: N7 1.456, C8 1.496, C10 1.483, H22 1.084
C10: C9 1.483, C11 1.391, C15 1.391
C11: C10 1.391, C12 1.390, H23 1.082
C12: C11 1.390, N13 1.335, H24 1.082
N13: C12 1.335, C14 1.335
C14: N13 1.335, C15 1.388, H25 1.082
C15: C10 1.391, C14 1.388, H26 1.081
C16: C6 1.395, C17 1.386, H27 1.081
C17: C3 1.396, C16 1.386, H28 1.081

Triple bond: N1#C2
Aromatic bonds: C3:C4, C3:C17, C4:C5, C5:C6, C6:C16, C10:C11, C10:C15, C11:C12, C12:N13, N13:C14, C14:C15, C16:C17

SMILES: N#Cc1ccc(N2C[C@H]2c2ccncc2)cc1

| atom | x (Å) | y (Å) | z (Å) |
| --- | --- | --- | --- |
| N1 | -1.804 | 0.043 | 3.414 |
| C2 | -1.520 | -0.068 | 2.298 |
| C3 | -1.154 | -0.182 | 0.882 |
| C4 | -1.421 | 1.141 | 0.156 |
| C5 | -0.615 | 2.272 | 0.783 |
| C6 | 0.806 | 1.867 | 1.035 |
| C7 | 1.234 | 0.604 | 1.011 |
| C8 | 0.336 | -0.574 | 0.746 |
| C9 | 0.604 | -1.154 | -0.601 |
| C10 | 1.270 | -0.712 | -1.697 |
| C11 | 1.142 | -1.740 | -2.689 |
| C12 | 0.407 | -2.721 | -2.117 |
| O13 | 0.067 | -2.385 | -0.843 |
| H14 | -1.764 | -0.978 | 0.453 |
| H15 | -2.485 | 1.369 | 0.171 |
| H16 | -1.123 | 1.003 | -0.884 |
| H17 | -0.639 | 3.147 | 0.131 |
| H18 | -1.071 | 2.581 | 1.727 |
| H19 | 1.513 | 2.653 | 1.269 |
| H20 | 2.277 | 0.382 | 1.193 |
| H21 | 0.548 | -1.351 | 1.486 |
| H22 | 1.787 | 0.227 | -1.783 |
| H23 | 1.546 | -1.745 | -3.685 |
| H24 | 0.057 | -3.677 | -2.459 |

Bonds of each atom but hydrogen, with their lengths:
N1: C2 1.157
C2: N1 1.157, C3 1.467
C3: C2 1.467, C4 1.533, C8 1.547, H14 1.091
C4: C3 1.533, C5 1.524, H15 1.088, H16 1.091
C5: C4 1.524, C6 1.499, H17 1.091, H18 1.093
C6: C5 1.499, C7 1.334, H19 1.083
C7: C6 1.334, C8 1.505, H20 1.082
C8: C3 1.547, C7 1.505, C9 1.491, H21 1.094
C9: C8 1.491, C10 1.357, O13 1.365
C10: C9 1.357, C11 1.434, H22 1.075
C11: C10 1.434, C12 1.353, H23 1.075
C12: C11 1.353, O13 1.361, H24 1.074
O13: C9 1.365, C12 1.361

Double bond: C6=C7
Triple bond: N1#C2
Aromatic bonds: C9:C10, C9:O13, C10:C11, C11:C12, C12:O13

SMILES: N#C[C@H]1CCC=C[C@@H]1c1ccco1

| atom | x (Å) | y (Å) | z (Å) |
| --- | --- | --- | --- |
| C1 | -0.470 | 3.189 | 2.841 |
| S2 | 0.473 | 1.673 | 3.069 |
| C3 | 0.944 | 1.319 | 1.348 |
| C4 | 1.770 | 0.037 | 1.322 |
| C5 | 0.719 | -1.082 | 1.412 |
| C6 | -0.461 | -0.587 | 0.571 |
| C7 | -0.471 | -1.015 | -0.883 |
| C8 | 0.626 | -1.601 | -1.509 |
| C9 | 0.582 | -1.954 | -2.854 |
| C10 | -0.572 | -1.711 | -3.581 |
| Cl11 | -0.638 | -2.153 | -5.254 |
| C12 | -1.679 | -1.122 | -2.983 |
| C13 | -1.621 | -0.777 | -1.641 |
| C14 | -0.335 | 0.947 | 0.620 |
| O15 | -1.126 | 1.726 | 0.148 |
| H16 | -1.322 | 3.023 | 2.188 |
| H17 | -0.815 | 3.483 | 3.830 |
| H18 | 0.162 | 3.974 | 2.433 |
| H19 | 1.425 | 2.194 | 0.913 |
| H20 | 2.504 | -0.006 | 2.124 |
| H21 | 2.303 | -0.015 | 0.371 |
| H22 | 0.400 | -1.193 | 2.447 |
| H23 | 1.101 | -2.045 | 1.082 |
| H24 | -1.421 | -0.855 | 1.011 |
| H25 | 1.534 | -1.796 | -0.955 |
| H26 | 1.434 | -2.413 | -3.332 |
| H27 | -2.571 | -0.940 | -3.564 |
| H28 | -2.475 | -0.306 | -1.176 |

Bonds of each atom but hydrogen, with their lengths:
C1: S2 1.800, H16 1.086, H17 1.088, H18 1.087
S2: C1 1.800, C3 1.819
C3: S2 1.819, C4 1.525, C14 1.518, H19 1.089
C4: C3 1.525, C5 1.538, H20 1.088, H21 1.091
C5: C4 1.538, C6 1.531, H22 1.089, H23 1.087
C6: C5 1.531, C7 1.516, C14 1.540, H24 1.090
C7: C6 1.516, C8 1.392, C13 1.398
C8: C7 1.392, C9 1.391, H25 1.081
C9: C8 1.391, C10 1.385, H26 1.079
C10: C9 1.385, Cl11 1.732, C12 1.389
Cl11: C10 1.732
C12: C10 1.389, C13 1.387, H27 1.080
C13: C7 1.398, C12 1.387, H28 1.080
C14: C3 1.518, C6 1.540, O15 1.206
O15: C14 1.206

Double bond: C14=O15
Aromatic bonds: C7:C8, C7:C13, C8:C9, C9:C10, C10:C12, C12:C13

C6 [C@H]: H24, C7, C14 anticlockwise seen from C5

SMILES: CS[C@H]1CC[C@H](c2ccc(Cl)cc2)C1=O

| atom | x (Å) | y (Å) | z (Å) |
| --- | --- | --- | --- |
| N1 | 0.914 | -2.335 | -2.039 |
| C2 | -0.187 | -2.466 | -1.708 |
| C3 | -1.588 | -2.625 | -1.244 |
| O4 | -2.516 | -2.372 | -2.262 |
| C5 | -1.806 | -1.792 | 0.007 |
| C6 | -1.674 | -0.465 | 0.105 |
| C7 | -1.294 | 0.439 | -1.009 |
| O8 | -1.510 | 0.163 | -2.177 |
| C9 | -0.613 | 1.729 | -0.616 |
| C10 | 0.559 | 1.467 | 0.298 |
| C11 | 1.575 | 0.602 | -0.113 |
| C12 | 2.645 | 0.328 | 0.731 |
| C13 | 2.713 | 0.917 | 1.989 |
| C14 | 1.705 | 1.781 | 2.402 |
| C15 | 0.632 | 2.051 | 1.560 |
| H16 | -1.707 | -3.675 | -0.981 |
| H17 | -2.390 | -1.439 | -2.501 |
| H18 | -2.077 | -2.346 | 0.897 |
| H19 | -1.810 | 0.002 | 1.073 |
| H20 | -1.347 | 2.356 | -0.105 |
| H21 | -0.312 | 2.234 | -1.532 |
| H22 | 1.526 | 0.128 | -1.085 |
| H23 | 3.421 | -0.350 | 0.405 |
| H24 | 3.545 | 0.704 | 2.644 |
| H25 | 1.753 | 2.244 | 3.379 |
| H26 | -0.154 | 2.721 | 1.885 |

Bonds of each atom but hydrogen, with their lengths:
N1: C2 1.157
C2: N1 1.157, C3 1.484
C3: C2 1.484, O4 1.401, C5 1.519, H16 1.089
O4: C3 1.401, H17 0.971
C5: C3 1.519, C6 1.337, H18 1.083
C6: C5 1.337, C7 1.484, H19 1.083
C7: C6 1.484, O8 1.219, C9 1.511
O8: C7 1.219
C9: C7 1.511, C10 1.509, H20 1.092, H21 1.088
C10: C9 1.509, C11 1.396, C15 1.392
C11: C10 1.396, C12 1.390, H22 1.083
C12: C11 1.390, C13 1.391, H23 1.081
C13: C12 1.391, C14 1.390, H24 1.080
C14: C13 1.390, C15 1.390, H25 1.082
C15: C10 1.392, C14 1.390, H26 1.083

Double bonds: C5=C6, C7=O8
Triple bond: N1#C2
Aromatic bonds: C10:C11, C10:C15, C11:C12, C12:C13, C13:C14, C14:C15

C3 [C@H]: H16, O4, C5 anticlockwise seen from C2
C5=C6 Z: C3 and C7 on the same side

SMILES: N#C[C@H](O)/C=C\C(=O)Cc1ccccc1